Calculated positions (Å), relaxed molecules. Atoms in no particular order

C1: at (0.293, 1.816, -0.874)
H2: at (-0.539, 2.437, 1.661)
H3: at (0.058, 2.811, -1.260)
H4: at (2.034, 2.426, 0.282)
C5: at (-0.624, -0.277, 1.224)
Si6: at (-0.836, 1.470, 0.577)
C7: at (0.035, -1.825, -0.767)
H8: at (-1.229, -0.396, 2.128)
H9: at (-2.248, 1.656, 0.168)
H10: at (0.180, -2.935, 1.154)
H11: at (-0.264, -2.036, -1.783)
H12: at (-1.128, -3.542, 0.041)
C13: at (1.780, 1.731, -0.519)
H14: at (2.411, 1.969, -1.375)
H15: at (-2.003, -1.234, -0.198)
H16: at (0.415, -0.424, 1.533)
H17: at (2.052, 0.731, -0.181)
C18: at (-0.480, -2.727, 0.324)
H19: at (0.055, 1.113, -1.677)
C20: at (-1.000, -1.324, 0.201)
H21: at (1.039, -1.440, -0.660)

SMILES: CC[SiH2]CC1CC1

H1: at (3.611, 1.971, 2.665)
C2: at (2.586, 2.023, 2.302)
H3: at (-2.430, 1.652, -2.326)
B4: at (-2.147, -0.274, -1.982)
C5: at (2.102, 0.702, 1.915)
H6: at (1.967, 2.434, 3.098)
O7: at (-1.900, 1.056, -1.795)
C8: at (-1.312, -1.298, -1.158)
N9: at (1.339, -1.662, 1.327)
H10: at (-0.127, 0.117, -0.124)
H11: at (-3.581, -0.123, -3.334)
O12: at (-3.080, -0.775, -2.844)
C13: at (1.694, -0.390, 1.591)
H14: at (-1.502, -2.360, -1.287)
H15: at (0.174, -2.954, 0.306)
C16: at (0.409, -1.905, 0.470)
H17: at (2.553, 2.714, 1.461)
C18: at (-0.355, -0.929, -0.287)

SMILES: CC#C/N=C\C=C\B(O)O

H1: at (-1.460, -0.076, 2.470)
C2: at (1.160, 1.464, 0.798)
F3: at (-0.060, -1.222, -3.547)
H4: at (0.485, -1.717, 1.390)
C5: at (-0.007, -0.266, -1.400)
H6: at (-0.587, 1.375, 2.957)
H7: at (1.212, 2.309, 1.482)
C8: at (-0.514, 0.458, 2.374)
C9: at (-0.283, -0.500, 0.075)
H10: at (0.273, -0.145, 2.833)
H11: at (-0.823, 0.790, -2.795)
H12: at (-0.965, 1.440, 0.529)
O13: at (-0.881, 0.760, -1.837)
H14: at (1.967, 0.775, 1.047)
H15: at (0.466, -2.306, -1.925)
H16: at (1.037, 0.036, -1.525)
C17: at (-0.193, 0.774, 0.916)
H18: at (1.329, 1.841, -0.210)
H19: at (-1.266, -1.876, -2.076)
C20: at (-0.240, -1.526, -2.196)
H21: at (-1.305, -0.891, 0.166)
O22: at (0.653, -1.496, 0.473)

SMILES: CC(C)[C@H](O)[C@H](O)CF

H1: at (2.535, -0.349, 3.701)
H2: at (-1.152, -0.581, 0.844)
C3: at (4.818, -0.409, 2.496)
H4: at (4.851, 0.148, 3.437)
H5: at (1.831, 0.150, 0.322)
H6: at (2.783, -1.930, 2.960)
C7: at (-2.109, 0.957, -2.745)
H8: at (5.098, -1.448, 2.694)
O9: at (3.542, -0.332, 1.903)
H10: at (-1.303, 1.367, -3.343)
C11: at (1.214, -0.784, 2.089)
C12: at (-1.864, 0.427, -1.532)
H13: at (0.386, -1.189, 2.661)
C14: at (-3.441, 1.030, -3.369)
C15: at (-0.318, -0.176, 0.278)
H16: at (-4.765, 1.008, -1.674)
C17: at (2.554, -0.877, 2.737)
C18: at (0.994, -0.249, 0.880)
H19: at (5.526, 0.026, 1.797)
C20: at (-4.636, 0.487, -2.622)
H21: at (-2.683, 0.021, -0.949)
C22: at (-0.551, 0.360, -0.937)
O23: at (-3.566, 1.523, -4.476)
H24: at (-4.503, -0.572, -2.404)
H25: at (-5.520, 0.624, -3.235)
H26: at (0.277, 0.765, -1.507)

SMILES: COC/C=C/C=C/C=C/C(C)=O